Geometry and vibrations (computed, gas phase, Å, at the energy minimum):

N[C@@H](c1c[nH]nn1)C(F)(F)F, C4H5F3N4

16
C4H5F3N4
N -2.606 -1.028 -0.571
H -0.577 1.243 -1.693
N -2.246 -0.069 -1.436
C 1.788 -0.574 0.053
H -0.049 1.631 1.670
F 2.894 -0.417 0.796
H -2.861 0.159 -2.197
C -1.047 0.461 -1.127
N 0.778 1.282 1.206
C 0.563 -0.107 0.824
C -0.668 -0.233 -0.006
N -1.647 -1.129 0.301
F 1.974 0.102 -1.082
F 1.693 -1.867 -0.256
H 0.462 -0.807 1.660
H 1.548 1.354 1.858

Vibrational wavenumbers, cm⁻¹: 31, 70, 102, 198, 237, 282, 301, 344, 371, 480, 536, 581, 603, 680, 710, 739, 780, 829, 848, 929, 986, 1032, 1055, 1113, 1130, 1154, 1204, 1237, 1261, 1280, 1321, 1358, 1394, 1441, 1508, 1602, 1661, 3035, 3299, 3514, 3604, 3670
Zero-point energy: 290.2 kJ/mol
Entropy at 298.15 K (vibrations below 60 cm^-1 counted as 60): 405.5 J/(mol K)
Rotational constants (GHz): 2.250, 0.747, 0.713

N[C@@H](c1cc[nH]n1)S(=O)(=O)Nc1nnon1, C5H7N7O3S

23
C5H7N7O3S
N 0.457 2.086 2.234
N -1.208 0.710 2.795
N 1.776 -0.052 -1.957
O -1.877 1.141 -1.346
N -1.230 0.807 1.543
H 0.878 -2.144 2.206
H 0.889 2.644 -0.204
C 0.101 -1.106 -0.561
C -0.199 1.652 1.198
H 2.277 0.060 -1.086
H -1.836 -2.135 -0.981
N 0.402 -1.961 1.342
S -0.485 1.379 -1.501
H -1.316 -3.197 1.502
N 0.949 -1.108 0.466
O 0.029 2.270 -2.492
O -0.181 1.490 3.285
H -0.127 -0.594 -2.616
C 0.377 -0.216 -1.724
H 1.965 0.719 -2.582
N 0.108 2.018 -0.087
C -0.758 -2.498 0.906
C -0.993 -1.961 -0.338

Vibrational wavenumbers, cm⁻¹: 7, 42, 79, 87, 105, 133, 180, 238, 243, 278, 316, 331, 348, 371, 384, 420, 491, 525, 542, 585, 641, 658, 699, 743, 750, 758, 764, 783, 786, 825, 877, 915, 936, 948, 996, 1050, 1076, 1086, 1107, 1127, 1184, 1197, 1239, 1270, 1310, 1326, 1387, 1392, 1413, 1436, 1488, 1494, 1523, 1571, 1638, 1652, 3062, 3271, 3288, 3519, 3619, 3620, 3679
Zero-point energy: 417.5 kJ/mol
Entropy at 298.15 K (vibrations below 60 cm^-1 counted as 60): 493.1 J/(mol K)
Rotational constants (GHz): 0.681, 0.528, 0.382

N[C@@H](c1cccc([C@@H](C=O)Nc2nnno2)c1)[C@@H](O)n1cnnn1, C12H13N9O3

37
C12H13N9O3
C -0.818 -1.125 -2.472
C 2.653 -0.298 -1.192
O 3.284 0.323 2.330
C 2.779 -0.227 1.241
H -1.893 3.202 1.085
N -2.332 -2.828 0.986
C 3.308 0.497 -2.309
N -3.530 -1.007 1.053
N 1.939 -1.287 2.852
H 2.978 -1.339 -1.297
H 1.169 -1.848 -2.831
N -3.565 -2.281 0.844
C 1.149 -0.257 -1.384
H 0.804 1.321 0.037
C -1.875 0.690 1.515
N 3.123 0.260 0.048
C -1.611 -0.263 -1.723
H 3.035 0.179 -3.326
H -0.865 0.708 1.921
N -2.257 -0.704 1.355
H -2.917 1.386 -0.209
H -3.619 1.105 2.199
C -1.880 1.399 0.150
O -2.710 1.321 2.435
H -1.381 3.278 -0.467
O 4.053 1.421 -2.104
H -0.470 -1.881 1.466
C -1.026 0.610 -0.809
C 0.360 0.631 -0.668
C -1.533 -1.831 1.298
N -1.341 2.729 0.381
N 2.667 -0.446 3.402
C 0.559 -1.136 -2.290
H 3.777 1.024 -0.016
H -1.277 -1.813 -3.168
N 1.949 -1.218 1.485
H -2.688 -0.295 -1.820

Vibrational wavenumbers, cm⁻¹: 20, 28, 42, 48, 61, 70, 74, 81, 113, 127, 134, 184, 211, 228, 243, 260, 281, 301, 309, 329, 334, 346, 403, 431, 460, 476, 493, 508, 528, 601, 624, 636, 637, 666, 687, 693, 722, 734, 750, 773, 799, 808, 857, 880, 892, 901, 928, 939, 978, 991, 999, 1002, 1018, 1032, 1035, 1044, 1045, 1098, 1112, 1116, 1130, 1133, 1157, 1188, 1192, 1203, 1212, 1220, 1244, 1263, 1291, 1293, 1305, 1335, 1343, 1347, 1374, 1391, 1404, 1406, 1428, 1451, 1464, 1485, 1508, 1521, 1528, 1639, 1649, 1659, 1669, 1780, 2989, 2995, 3016, 3108, 3170, 3181, 3192, 3207, 3261, 3510, 3593, 3599, 3781
Zero-point energy: 723.4 kJ/mol
Entropy at 298.15 K (vibrations below 60 cm^-1 counted as 60): 631.3 J/(mol K)
Rotational constants (GHz): 0.339, 0.196, 0.168

N[C@@H](c1cccc([C@@H](C=O)Nc2nnno2)c1)[C@H](O)n1cnnn1, C12H13N9O3

37
C12H13N9O3
H 2.443 -1.974 -3.239
H -1.849 -0.784 2.476
C -2.681 -0.338 1.963
N -3.859 1.097 0.834
H -0.686 3.900 -0.558
N -0.264 2.984 -0.608
H 0.449 2.949 0.110
C -1.824 -0.299 -1.367
C -0.859 0.617 -0.947
C -0.129 -1.989 -1.623
H -1.825 2.748 1.553
O 4.014 -0.887 -2.588
C 2.970 -1.464 -2.420
O 3.658 -0.065 1.948
H -0.058 0.554 1.436
H 2.261 -2.590 -0.774
C 0.477 0.230 -0.915
C 0.839 -1.078 -1.212
H 0.146 -3.014 -1.838
H -2.203 2.268 -0.842
N 1.892 -0.641 3.058
C 2.778 -0.634 1.146
H 3.957 -0.427 -0.495
H -2.866 -0.008 -1.395
N 3.068 -0.759 -0.151
N -4.594 0.073 1.126
N 1.670 -1.005 1.755
C -1.267 1.955 -0.381
C 2.275 -1.534 -1.070
C -1.536 1.786 1.134
O -0.422 1.356 1.841
H 1.237 0.942 -0.624
N -2.647 0.857 1.359
N 2.990 -0.098 3.246
H -2.210 -2.296 -2.043
N -3.888 -0.844 1.831
C -1.456 -1.590 -1.724

Vibrational wavenumbers, cm⁻¹: 17, 23, 43, 45, 60, 68, 79, 102, 121, 130, 133, 188, 219, 220, 233, 256, 261, 292, 306, 321, 327, 336, 437, 447, 473, 501, 517, 545, 585, 599, 622, 625, 665, 670, 681, 703, 730, 731, 754, 775, 813, 829, 848, 867, 877, 879, 925, 937, 938, 992, 996, 999, 1005, 1018, 1032, 1046, 1052, 1096, 1111, 1119, 1124, 1153, 1161, 1190, 1193, 1204, 1211, 1222, 1243, 1248, 1271, 1285, 1304, 1340, 1344, 1352, 1357, 1373, 1403, 1415, 1441, 1450, 1461, 1485, 1512, 1522, 1527, 1638, 1659, 1665, 1667, 1780, 2995, 3006, 3094, 3102, 3170, 3184, 3192, 3207, 3295, 3504, 3583, 3594, 3675
Zero-point energy: 723.9 kJ/mol
Entropy at 298.15 K (vibrations below 60 cm^-1 counted as 60): 628.0 J/(mol K)
Rotational constants (GHz): 0.371, 0.186, 0.157

N[C@@H](c1cccc([C@H](C=O)Nc2nnno2)c1)[C@@H](O)n1cnnn1, C12H13N9O3

37
C12H13N9O3
C 0.060 0.322 0.208
N -2.825 1.461 4.020
H 1.686 2.222 -0.419
C 0.053 0.997 -1.012
H 1.589 -1.690 -2.449
O -3.627 -0.548 3.909
O -1.065 -3.798 1.758
H -2.734 -0.401 -2.344
N -1.988 0.754 3.204
C -1.945 -0.204 -1.632
H 3.862 2.016 -1.568
H -0.054 -0.968 2.420
C -0.828 -1.418 1.790
H -0.976 1.270 -2.869
C -0.960 0.733 -1.931
N -3.777 0.797 4.461
N 2.577 -2.078 -0.594
N 3.277 -0.034 -0.291
N 2.607 -0.097 -1.453
O 3.400 1.891 -2.405
N 3.264 -1.225 0.209
C -1.914 -0.895 -0.427
C 2.175 -1.353 -1.614
C 2.260 1.134 -2.156
C -0.907 -0.630 0.499
C -2.531 -0.443 3.183
H -2.438 -2.420 2.690
H 1.838 0.851 -3.119
H 1.577 3.594 -2.433
N 0.782 3.014 -2.202
N -2.081 -1.497 2.495
H 0.567 -2.928 0.937
H 0.107 3.590 -1.717
C -0.392 -2.839 1.468
H 0.833 0.538 0.936
C 1.203 1.911 -1.355
H -2.676 -1.629 -0.199

Vibrational wavenumbers, cm⁻¹: 15, 25, 37, 48, 62, 69, 78, 89, 109, 131, 152, 173, 208, 228, 239, 250, 274, 296, 307, 324, 334, 355, 401, 430, 461, 465, 489, 512, 523, 610, 619, 646, 648, 667, 688, 692, 724, 735, 770, 776, 798, 820, 855, 867, 881, 897, 920, 942, 948, 986, 1004, 1008, 1017, 1031, 1035, 1045, 1055, 1108, 1112, 1119, 1131, 1136, 1166, 1182, 1188, 1198, 1211, 1214, 1247, 1265, 1288, 1298, 1306, 1344, 1344, 1349, 1375, 1389, 1401, 1414, 1429, 1450, 1462, 1484, 1510, 1517, 1527, 1636, 1652, 1659, 1660, 1769, 2982, 3006, 3028, 3114, 3168, 3180, 3194, 3206, 3288, 3511, 3592, 3600, 3788
Zero-point energy: 723.6 kJ/mol
Entropy at 298.15 K (vibrations below 60 cm^-1 counted as 60): 631.5 J/(mol K)
Rotational constants (GHz): 0.403, 0.152, 0.133

N[C@@H](c1ccccc1Cl)[C@@H]1SCC[C@@H]2CN[C@H](OC(F)(F)F)C[C@@H]21, C16H20ClF3N2OS

44
C16H20ClF3N2OS
H -2.411 1.398 2.816
S -0.506 1.315 -1.556
O -0.199 1.324 3.894
H -0.466 -0.671 3.380
N -2.165 0.438 3.028
H -3.848 -0.335 2.088
C -0.726 0.323 3.008
H -0.227 1.586 1.357
F -0.722 0.230 5.769
H -2.433 1.882 0.601
H -0.485 -1.424 0.960
C -2.767 -0.467 2.052
C -0.123 -0.280 -0.775
C -2.304 1.215 -1.423
H -2.554 -1.488 2.380
H -2.679 2.150 -1.836
H -2.662 0.401 -2.057
C 2.869 0.502 -2.676
F 0.599 1.933 5.802
Cl 3.468 1.741 -1.615
H -2.648 -1.104 0.015
C 2.918 -0.482 -4.867
C 1.931 -0.428 -2.231
H 3.301 -0.499 -5.877
H 0.981 0.356 1.733
C 1.981 -1.424 -4.451
C -2.250 -0.281 0.622
H 2.771 -1.715 0.025
C -0.718 -0.406 0.631
C 1.402 -0.460 -0.809
H 0.774 -2.127 -2.838
H 4.092 1.222 -4.276
F 1.263 0.053 4.982
N 1.765 -1.680 -0.084
H -0.580 -1.057 -1.401
H 1.844 0.372 -0.266
C 3.364 0.483 -3.977
C -2.762 1.023 0.013
C 1.503 -1.390 -3.151
H 1.626 -2.180 -5.138
H 1.514 -2.496 -0.629
C -0.089 0.544 1.650
H -3.856 1.013 0.041
C 0.217 0.887 5.087

Vibrational wavenumbers, cm⁻¹: 14, 21, 27, 38, 57, 59, 96, 118, 126, 142, 154, 167, 210, 222, 237, 246, 276, 292, 304, 322, 339, 364, 374, 389, 420, 438, 462, 469, 489, 501, 514, 538, 559, 608, 625, 629, 645, 682, 692, 704, 722, 744, 766, 775, 804, 818, 823, 861, 878, 888, 903, 928, 951, 960, 966, 998, 1007, 1011, 1017, 1044, 1058, 1072, 1075, 1093, 1112, 1116, 1132, 1146, 1149, 1171, 1176, 1177, 1191, 1197, 1216, 1219, 1232, 1252, 1268, 1278, 1295, 1298, 1303, 1311, 1319, 1324, 1332, 1347, 1354, 1382, 1389, 1393, 1405, 1417, 1421, 1423, 1472, 1477, 1482, 1486, 1492, 1505, 1511, 1619, 1643, 1660, 2993, 2997, 3019, 3023, 3032, 3033, 3047, 3055, 3073, 3088, 3103, 3104, 3110, 3163, 3192, 3205, 3216, 3484, 3508, 3570
Zero-point energy: 926.1 kJ/mol
Entropy at 298.15 K (vibrations below 60 cm^-1 counted as 60): 647.8 J/(mol K)
Rotational constants (GHz): 0.349, 0.109, 0.095